# Bond strengths of COC(=O)c1cccc(C(=O)NCS)c1, calculated (gas phase, 298.15 K, ±0.6 kcal/mol)

bond: radicals formed, bond dissociation enthalpy (kcal/mol)
C-H: COC(=O)c1[c]ccc(C(=O)NCS)c1 + [H], 114.0
C-H: COC(=O)c1c[c]cc(C(=O)NCS)c1 + [H], 113.2
C-H: COC(=O)c1[c]c(C(=O)NCS)ccc1 + [H], 112.1
C-H: COC(=O)c1cc[c]c(C(=O)NCS)c1 + [H], 111.8
C-C: CO[C]=O + O=C(NCS)c1c[c]ccc1, 108.1
N-H: COC(=O)c1cccc(C(=O)[N]CS)c1 + [H], 106.5
C-C: COC(=O)c1c[c]ccc1 + O=[C]NCS, 102.9
C-O: C[O] + O=[C]c1cccc(C(=O)NCS)c1, 101.2
C-H: [CH2]OC(=O)c1cccc(C(=O)NCS)c1 + [H], 99.4
C-N: COC(=O)c1cccc([C]=O)c1 + [NH]CS, 97.0
C-H: COC(=O)c1cccc(C(=O)N[CH]S)c1 + [H], 91.8
C-N: COC(=O)c1cccc(C([NH])=O)c1 + [CH2]S, 89.7
S-H: COC(=O)c1cccc(C(=O)NC[S])c1 + [H], 88.5
C-O: [CH3] + [O]C(=O)c1cccc(C(=O)NCS)c1, 88.4
C-S: [CH2]NC(=O)c1cccc(C(=O)OC)c1 + [SH], 68.7